# Computed bond lengths and angles of NC[C@H]1C=C[C@H](B(O)O)C=C1 (gas phase, atoms numbered as in the SMILES, hydrogens last)

bond: length (Å)
N1-C2: 1.454
C2-C3: 1.544
C3-C4: 1.500
C4=C5: 1.336
C5-C6: 1.498
C6-B7: 1.591
B7-O8: 1.362
B7-O9: 1.360
C6-C10: 1.504
C10=C11: 1.334
C11-C3: 1.500

angle: value (degrees)
N1-C2-C3: 115.7
C2-C3-C4: 110.3
C2-C3-C11: 110.4
C4-C3-C11: 111.6
C3-C4-C5: 124.2
C4-C5-C6: 123.7
C5-C6-B7: 111.4
C5-C6-C10: 111.7
B7-C6-C10: 106.8
C6-B7-O8: 122.3
C6-B7-O9: 118.7
O8-B7-O9: 119.0
C6-C10-C11: 123.6
C10-C11-C3: 124.3